## Conformers, calculated (gas phase, atoms numbered as in the SMILES, hydrogens last, from a machine-learned potential, ±0.4 kJ/mol)

### CC(=O)O[C@@H]1O[C@H]1Cc1ccccc1

conformer: shape | relative energy (kJ/mol)
1: C1-C2-O4-C5 179°; C2-O4-C5-O6 174°; O6-C7-C8-C9 170°; C7-C8-C9-C10 123° | 0.0
2: C1-C2-O4-C5 178°; C2-O4-C5-O6 172°; O6-C7-C8-C9 170°; C7-C8-C9-C10 -51° | 0.1
3: C1-C2-O4-C5 177°; C2-O4-C5-O6 -95°; O6-C7-C8-C9 -79°; C7-C8-C9-C10 69° | 1.0
4: C1-C2-O4-C5 177°; C2-O4-C5-O6 -95°; O6-C7-C8-C9 163°; C7-C8-C9-C10 86° | 1.0
5: C1-C2-O4-C5 179°; C2-O4-C5-O6 -93°; O6-C7-C8-C9 167°; C7-C8-C9-C10 -86° | 1.0

### CC(=O)O[C@@H]1O[C@H]1N(C)C

1: C1-C2-O4-C5 176°; C2-O4-C5-O6 -99°; O6-C7-N8-C9 49° | 0.0
2: C1-C2-O4-C5 178°; C2-O4-C5-O6 178°; O6-C7-N8-C9 55° | 2.9
3: C1-C2-O4-C5 176°; C2-O4-C5-O6 178°; O6-C7-N8-C9 -76° | 3.1
4: C1-C2-O4-C5 179°; C2-O4-C5-O6 162°; O6-C7-N8-C9 -78° | 8.0
5: C1-C2-O4-C5 177°; C2-O4-C5-O6 -95°; O6-C7-N8-C9 -76° | 8.3